## Calculated bond lengths and angles (gas phase, atoms numbered as in the SMILES, hydrogens last)

### CC(C)/C(=C\[C@@]12CCNC[C@H]1CC2)c1cncc(F)n1

bond: length (Å)
C1-C2: 1.528
C2-C3: 1.532
C2-C4: 1.514
C4=C5: 1.345
C5-C6: 1.514
C6-C7: 1.522
C7-C8: 1.546
C8-N9: 1.469
N9-C10: 1.473
C10-C11: 1.511
C11-C12: 1.541
C12-C13: 1.559
C4-C14: 1.480
C14:C15: 1.399
C15:N16: 1.334
N16:C17: 1.328
C17:C18: 1.390
C18-F19: 1.332
C18:N20: 1.304
C11-C6: 1.541
N20:C14: 1.346
C13-C6: 1.561

angle: value (degrees)
C1-C2-C3: 110.6
C1-C2-C4: 111.4
C3-C2-C4: 113.3
C2-C4-C5: 123.2
C2-C4-C14: 119.1
C5-C4-C14: 117.7
C4-C5-C6: 125.9
C5-C6-C7: 111.5
C5-C6-C11: 112.0
C5-C6-C13: 108.3
C7-C6-C11: 108.0
C7-C6-C13: 128.1
C11-C6-C13: 85.7
C6-C7-C8: 105.9

### CC(C)/C(=C\c1nnc(C(=O)NC(=O)O)s1)CCO

bond: length (Å)
C1-C2: 1.533
C2-C3: 1.526
C2-C4: 1.513
C4=C5: 1.350
C5-C6: 1.454
C6:N7: 1.317
N7:N8: 1.354
N8:C9: 1.304
C9-C10: 1.480
C10=O11: 1.224
C10-N12: 1.357
N12-C13: 1.416
C13=O14: 1.195
C13-O15: 1.322
C9:S16: 1.708
C4-C17: 1.507
C17-C18: 1.529
C18-O19: 1.414
S16:C6: 1.732

angle: value (degrees)
C1-C2-C3: 110.9
C1-C2-C4: 111.0
C3-C2-C4: 113.1
C2-C4-C5: 123.2
C2-C4-C17: 119.6
C5-C4-C17: 117.2
C4-C5-C6: 127.6
C5-C6-N7: 126.8
C5-C6-S16: 119.7
N7-C6-S16: 113.5
C6-N7-N8: 112.5
N7-N8-C9: 112.7
N8-C9-C10: 122.6
N8-C9-S16: 114.7

### CC(C)/C(=C/c1nnc(N)c2cccc([C@@H](C)N)c12)C1CCCC1

bond: length (Å)
C1-C2: 1.526
C2-C3: 1.530
C2-C4: 1.519
C4=C5: 1.342
C5-C6: 1.476
C6:N7: 1.314
N7:N8: 1.359
N8:C9: 1.307
C9-N10: 1.385
C9:C11: 1.434
C11:C12: 1.405
C12:C13: 1.375
C13:C14: 1.400
C14:C15: 1.384
C15-C16: 1.517
C16-C17: 1.525
C16-N18: 1.467
C15:C19: 1.423
C4-C20: 1.501
C20-C21: 1.540
C21-C22: 1.546
C22-C23: 1.540
C23-C24: 1.528
C19:C6: 1.448
C24-C20: 1.533
C19:C11: 1.412

angle: value (degrees)
C1-C2-C3: 110.5
C1-C2-C4: 113.3
C3-C2-C4: 110.5
C2-C4-C5: 119.6
C2-C4-C20: 117.3
C5-C4-C20: 123.1
C4-C5-C6: 127.2
C5-C6-N7: 114.9
C5-C6-C19: 122.2
N7-C6-C19: 122.3
C6-N7-N8: 121.3
N7-N8-C9: 119.3
N8-C9-N10: 116.4
N8-C9-C11: 123.5